Bonds broken and formed, computed (gas phase, 298.15 K, bond dissociation enthalpies in kJ/mol, machine-learned potential, ±2 kJ/mol):

CC(C)N1CCC(C(N)=O)CC1 + O -> CO + CCN1CCC(C(N)=O)CC1; broken C-C in CC(C)N1CCC(C(N)=O)CC1 338.2, O-H in O 496.4; formed C-O in CO 384.1, C-H in CCN1CCC(C(N)=O)CC1 385.6; ΔH 834.6 - 769.7 = 64.9 kJ/mol

C=CCOC(=O)COP(=O)(OC)OC + F -> C=CCF + COP(=O)(OC)OCC(=O)O; broken C-O in C=CCOC(=O)COP(=O)(OC)OC 323.0, F-H in F 570.3; formed C-F in C=CCF 407.0, O-H in COP(=O)(OC)OCC(=O)O 471.2; ΔH 893.3 - 878.2 = 15.1 kJ/mol